**Geometry and vibrations, computed (gas phase, Å, at the energy minimum)**

NC(=O)[C@@H]1NCOC[C@H]1CO, C6H12N2O3

Frequencies (harmonic, cm-1): 50, 87, 128, 194, 242, 269, 305, 311, 370, 386, 410, 465, 503, 529, 576, 631, 674, 691, 720, 837, 904, 926, 961, 985, 1019, 1074, 1102, 1111, 1120, 1127, 1144, 1174, 1202, 1234, 1260, 1279, 1298, 1338, 1352, 1385, 1395, 1405, 1417, 1421, 1483, 1497, 1501, 1511, 1515, 1598, 1749, 2964, 2978, 2998, 3008, 3052, 3064, 3116, 3136, 3482, 3588, 3694, 3734
Zero-point energy: 123.9 kcal/mol
Entropy at 298.15 K (vibrations below 60 cm^-1 counted as 60): 415.3 J/(mol K)
Rotational constants (GHz): 1.383, 1.046, 0.623

23
C6H12N2O3
H 1.4822 -1.8864 -0.5032
H 0.9730 2.2635 -1.0645
N -0.3369 1.6115 0.3880
H -0.0644 1.6539 2.5663
C -0.1009 0.0829 -1.9534
H -0.5828 -0.4633 -2.7607
C -0.1094 2.1658 -0.9231
O 0.0949 -1.4582 2.1872
O -0.6609 1.3834 -1.9580
H -0.1206 0.4151 3.8063
H 0.3706 -2.3372 -1.7913
H -0.5788 3.1426 -0.9936
H 0.9742 0.1483 -2.1767
C 0.0587 -0.2689 1.9069
H -1.3583 -0.8468 -0.4802
H -0.1159 -2.7517 0.9231
H 1.3089 0.3653 0.3486
C -0.2915 -0.6610 -0.6302
C 0.4198 -2.0139 -0.7498
H -1.3412 1.5547 0.5290
O -0.1601 -3.0470 0.0029
C 0.2245 0.2591 0.4842
N -0.0852 0.6886 2.8420

CC(=O)c1cc(S(N)(=O)=O)ccc1CN, C9H12N2O3S

Frequencies (harmonic, cm-1): 18, 46, 64, 117, 121, 140, 168, 171, 181, 237, 250, 299, 304, 349, 365, 390, 412, 426, 455, 491, 520, 556, 558, 612, 621, 640, 679, 722, 782, 844, 861, 891, 904, 923, 930, 976, 992, 1044, 1090, 1090, 1110, 1134, 1143, 1182, 1195, 1220, 1282, 1309, 1335, 1376, 1394, 1398, 1414, 1429, 1478, 1488, 1498, 1519, 1590, 1610, 1643, 1653, 1740, 3050, 3058, 3123, 3125, 3168, 3180, 3211, 3220, 3503, 3541, 3594, 3657
Zero-point energy: 132.7 kcal/mol
Entropy at 298.15 K (vibrations below 60 cm^-1 counted as 60): 513.4 J/(mol K)
Rotational constants (GHz): 1.006, 0.326, 0.268

27
C9H12N2O3S
C -0.3913 -1.4641 -0.0157
H -0.8025 -3.5408 -0.0473
C 0.2764 0.8389 -0.3849
H -2.0506 2.3393 -1.2338
C 1.8730 -0.7325 0.5067
C -2.0636 0.2165 -0.9350
H 2.2845 3.3669 1.7173
N -2.2739 -2.6629 1.1241
H -1.7474 -2.6176 1.9868
S 2.7486 1.8338 0.1776
H -2.8843 -1.8571 1.0916
N 2.6078 2.4109 1.7095
C 1.5425 0.5539 0.1022
H -3.1920 1.4409 -2.2432
H -1.9869 -2.5849 -0.9218
C -2.1928 1.4311 -1.8204
C -0.7032 -0.1548 -0.4351
H 2.8751 -0.9526 0.8451
O 2.3257 2.8704 -0.7084
H -1.4446 1.4294 -2.6110
H 3.4593 2.2749 2.2341
C -1.3759 -2.6136 -0.0235
O -3.0478 -0.4290 -0.6298
O 4.0318 1.2179 0.0781
C 0.9049 -1.7231 0.4349
H 0.0676 1.8415 -0.7264
H 1.1593 -2.7333 0.7282

OC/C=C/[C@@H](O)C(F)(F)F, C5H7F3O2

Frequencies (harmonic, cm-1): 38, 65, 91, 114, 190, 236, 257, 315, 337, 346, 379, 464, 486, 505, 570, 601, 712, 825, 883, 953, 1002, 1046, 1092, 1113, 1135, 1168, 1207, 1219, 1256, 1299, 1323, 1331, 1374, 1392, 1419, 1441, 1512, 1732, 3030, 3042, 3101, 3155, 3170, 3826, 3836
Zero-point energy: 78.0 kcal/mol
Entropy at 298.15 K (vibrations below 60 cm^-1 counted as 60): 426.5 J/(mol K)
Rotational constants (GHz): 2.690, 0.602, 0.553

17
C5H7F3O2
H -1.0905 -2.8790 -0.8216
F -0.1949 -2.0580 -2.8524
H 1.6204 0.2014 0.8379
C 0.6352 0.6546 0.8061
F 0.7900 -0.1578 -2.5735
C -0.2402 -0.9012 -2.1699
F -1.3625 -0.2778 -2.5205
H -1.3392 0.5123 0.0887
H 0.2311 1.0521 3.3137
C -0.3459 0.0794 0.1145
O 0.8011 1.7361 2.9564
H 0.8280 -1.5953 -0.4920
C 0.4582 1.9148 1.5898
C -0.1663 -1.1764 -0.6721
H 1.1319 2.6869 1.2218
O -1.1904 -2.0733 -0.3078
H -0.5659 2.2812 1.4811